**Conformers of C[C@@H]1CCN[C@H](C(=O)Oc2cccnc2)[C@@H]1CO, calculated (gas phase, atoms numbered as in the SMILES, hydrogens last, from a machine-learned potential, ±0.004 eV)**

conformer	shape	relative energy (eV)
1	N5-C6-C7-O8 8°; C6-C7-O9-C10 -180°; C7-O9-C10-C11 -58°; C6-C16-C17-O18 -64°; C16-C17-O18-H36 40°; C1 on C2 equatorial; C7 on C6 equatorial; C17 on C16 axial; hydrogen bond O18-H···N5 2.01 Å	0.000
2	N5-C6-C7-O8 16°; C6-C7-O9-C10 174°; C7-O9-C10-C11 -62°; C6-C16-C17-O18 26°; C16-C17-O18-H36 -72°; C1 on C2 equatorial; C7 on C6 equatorial; C17 on C16 axial	0.012
3	N5-C6-C7-O8 8°; C6-C7-O9-C10 -179°; C7-O9-C10-C11 122°; C6-C16-C17-O18 -65°; C16-C17-O18-H36 42°; C1 on C2 equatorial; C7 on C6 equatorial; C17 on C16 axial; hydrogen bond O18-H···N5 2.02 Å	0.023
4	N5-C6-C7-O8 17°; C6-C7-O9-C10 176°; C7-O9-C10-C11 113°; C6-C16-C17-O18 25°; C16-C17-O18-H36 -72°; C1 on C2 equatorial; C7 on C6 equatorial; C17 on C16 axial	0.044
5	N5-C6-C7-O8 174°; C6-C7-O9-C10 -174°; C7-O9-C10-C11 89°; C6-C16-C17-O18 56°; C16-C17-O18-H36 51°; C1 on C2 equatorial; C7 on C6 equatorial; C17 on C16 axial	0.157